**Enthalpies of isomers of C15H22N4O2 (calculated, gas phase, 298.15 K, from a machine-learned potential, ±1.3 kJ/mol)**

isomer                                          relative enthalpy (kJ/mol)
CN(C)[C@@H]1CCC[C@@H](Cc2ncco2)[C@@H]1Cc1cnno1  15
CN(C)[C@@H]1CCC[C@@H](Cc2ncco2)[C@H]1Cc1cnno1   2
CN(C)[C@@H]1CCC[C@H](Cc2ncco2)[C@@H]1Cc1cnno1   0
CN(C)[C@@H]1CCC[C@H](Cc2ncco2)[C@H]1Cc1cnno1    0